**Calculated conformers (isolated molecules, atoms numbered as in the SMILES, hydrogens last, ±0.004 eV)**

O=C[C@@H]1C[C@@H](O[C@@H]2CNC[C@H]3CCCC[C@@H]3C2)[C@H](C(F)(F)F)N1

| conformer | shape | relative energy (eV) |
| --- | --- | --- |
| 1 | O1-C2-C3-C4 112°; C4-C5-O6-C7 -79°; C5-O6-C7-C8 -66°; C5-C18-C19-F20 68°; C10 on C11 equatorial; C17 on C16 equatorial | 0.000 |
| 2 | O1-C2-C3-C4 114°; C4-C5-O6-C7 -143°; C5-O6-C7-C8 -74°; C5-C18-C19-F20 67°; C10 on C11 equatorial; C17 on C16 equatorial | 0.012 |
| 3 | O1-C2-C3-C4 121°; C4-C5-O6-C7 -86°; C5-O6-C7-C8 -82°; C5-C18-C19-F20 63°; C10 on C11 equatorial; C17 on C16 equatorial | 0.097 |
| 4 | O1-C2-C3-C4 -18°; C4-C5-O6-C7 -73°; C5-O6-C7-C8 -120°; C5-C18-C19-F20 59°; C10 on C11 equatorial; C17 on C16 equatorial | 0.107 |
| 5 | O1-C2-C3-C4 -34°; C4-C5-O6-C7 -111°; C5-O6-C7-C8 -167°; C5-C18-C19-F20 -63° | 0.160 |

O=C[C@@H]1C[C@@H](O[C@H]2CNC[C@H]3CCCC[C@@H]3C2)[C@@H](C(F)(F)F)N1

| conformer | shape | relative energy (eV) |
| --- | --- | --- |
| 1 | O1-C2-C3-C4 -22°; C4-C5-O6-C7 -162°; C5-O6-C7-C8 82°; C5-C18-C19-F20 49°; C10 on C11 equatorial; C17 on C16 equatorial | 0.000 |
| 2 | O1-C2-C3-C4 116°; C4-C5-O6-C7 -74°; C5-O6-C7-C8 90°; C5-C18-C19-F20 171°; C10 on C11 equatorial; C17 on C16 equatorial | 0.079 |
| 3 | O1-C2-C3-C4 -27°; C4-C5-O6-C7 -136°; C5-O6-C7-C8 167°; C5-C18-C19-F20 49°; C10 on C11 equatorial; C17 on C16 equatorial | 0.082 |
| 4 | O1-C2-C3-C4 130°; C4-C5-O6-C7 -163°; C5-O6-C7-C8 74°; C5-C18-C19-F20 167°; C10 on C11 equatorial; C17 on C16 equatorial | 0.102 |

N#Cc1cnncc1Oc1cnoc1C(=O)Nc1ncno1

| conformer | shape | relative energy (eV) |
| --- | --- | --- |
| 1 | C7-C8-O9-C10 161°; C8-O9-C10-C11 129°; O13-C14-C15-O16 180°; C14-C15-N17-C18 -179°; C15-N17-C18-N19 177° | 0.000 |
| 2 | C7-C8-O9-C10 -23°; C8-O9-C10-C11 125°; O13-C14-C15-O16 -178°; C14-C15-N17-C18 179°; C15-N17-C18-N19 -180° | 0.020 |
| 3 | C7-C8-O9-C10 159°; C8-O9-C10-C11 130°; O13-C14-C15-O16 180°; C14-C15-N17-C18 -180°; C15-N17-C18-N19 0° | 0.042 |
| 4 | C7-C8-O9-C10 -28°; C8-O9-C10-C11 145°; O13-C14-C15-O16 -35°; C14-C15-N17-C18 -23°; C15-N17-C18-N19 2° | 0.161 |
| 5 | C7-C8-O9-C10 -33°; C8-O9-C10-C11 140°; O13-C14-C15-O16 146°; C14-C15-N17-C18 -30°; C15-N17-C18-N19 168° | 0.164 |

NN[C@@H]1CN[C@@H](N)N1

| conformer | shape | relative energy (eV) |
| --- | --- | --- |
| 1 | H9-N1-N2-C3 85°; N1-N2-C3-C4 172°; N5-C6-N7-H17 57° | 0.000 |
| 2 | H9-N1-N2-C3 78°; N1-N2-C3-C4 69°; N5-C6-N7-H17 177° | 0.024 |
| 3 | H9-N1-N2-C3 168°; N1-N2-C3-C4 -179°; N5-C6-N7-H17 -61° | 0.027 |
| 4 | H9-N1-N2-C3 76°; N1-N2-C3-C4 69°; N5-C6-N7-H17 25° | 0.050 |
| 5 | H9-N1-N2-C3 86°; N1-N2-C3-C4 -75°; N5-C6-N7-H17 55° | 0.101 |

CC(=O)N[C@@H]1C=C(Cl)C1

| conformer | shape | relative energy (eV) |
| --- | --- | --- |
| 1 | C1-C2-N4-C5 -179°; C2-N4-C5-C6 -172° | 0.000 |
| 2 | C1-C2-N4-C5 -174°; C2-N4-C5-C6 -179° | 0.000 |
| 3 | C1-C2-N4-C5 -175°; C2-N4-C5-C6 53° | 0.096 |
| 4 | C1-C2-N4-C5 12°; C2-N4-C5-C6 -179° | 0.100 |
| 5 | C1-C2-N4-C5 12°; C2-N4-C5-C6 -171° | 0.100 |

C1CC[C@@H]2CCCO[C@@H]2CC1

| conformer | shape | relative energy (eV) |
| --- | --- | --- |
| 1 | C3 on C4 axial; C10 on C9 equatorial | 0.000 |
| 2 | C3 on C4 axial; C10 on C9 equatorial | 0.023 |
| 3 | C3 on C4 axial; C10 on C9 equatorial | 0.139 |
| 4 | differs in other angles | 0.233 |
| 5 | differs in other angles | 0.312 |